**Vibrations of COC(=O)[C@H]1CC[C@]2(Br)[C@@H](N)CC[C@H]2N1, C10H17BrN2O2, computed (gas phase, harmonic)**

Frequencies (harmonic, cm-1): 35, 50, 95, 129, 142, 156, 173, 178, 200, 214, 256, 273, 284, 299, 335, 370, 423, 444, 468, 534, 544, 564, 596, 621, 724, 775, 782, 808, 859, 865, 898, 910, 936, 973, 982, 997, 1024, 1041, 1070, 1078, 1106, 1140, 1154, 1174, 1186, 1199, 1205, 1217, 1232, 1237, 1247, 1272, 1275, 1304, 1315, 1330, 1342, 1354, 1359, 1374, 1385, 1416, 1430, 1479, 1481, 1488, 1490, 1497, 1501, 1508, 1512, 1662, 1802, 2970, 3010, 3017, 3047, 3053, 3067, 3067, 3075, 3084, 3102, 3113, 3130, 3150, 3181, 3492, 3500, 3580
Zero-point energy: 720.2 kJ/mol
Entropy at 298.15 K (vibrations below 60 cm^-1 counted as 60): 510.0 J/(mol K)
Rotational constants (GHz): 0.968, 0.271, 0.259